Enthalpies of homolysis of NC(=O)C1CCC(=O)N1 (calculated, isolated molecules, 298.15 K, from a machine-learned potential, ±0.5 kcal/mol)

bond  radicals formed                             enthalpy of homolysis (kcal/mol)
C-C   N[C]=O + O=C1CC[CH]N1                       81.0
C-H   NC(=O)[C]1CCC(=O)N1 + hydrogen atom ([H])   83.5
C-H   NC(=O)C1C[CH]C(=O)N1 + hydrogen atom ([H])  95.0
C-H   NC(=O)C1[CH]CC(=O)N1 + hydrogen atom ([H])  98.0
C-N   amino radical ([NH2]) + O=[C]C1CCC(=O)N1    100.4
N-H   NC(=O)C1CCC(=O)[N]1 + hydrogen atom ([H])   106.6
N-H   [NH]C(=O)C1CCC(=O)N1 + hydrogen atom ([H])  113.2